Computed bonds broken and formed (gas phase, 298.15 K, bond dissociation enthalpies in kJ/mol, machine-learned potential, ±2 kJ/mol)

OCc1coc(Cl)n1 + ammonia, N -> Nc1nc(CO)co1 + hydrogen chloride, Cl: ΔH -49.8 kJ/mol
  broken: C-Cl in OCc1coc(Cl)n1 416.2, N-H in ammonia, N 448.6
  formed: C-N in Nc1nc(CO)co1 483.5, Cl-H in hydrogen chloride, Cl 431.1

OCc1coc(S)n1 + hydrogen fluoride, F -> OCc1coc(F)n1 + hydrogen sulfide, S: ΔH 32.9 kJ/mol
  broken: C-S in OCc1coc(S)n1 392.5, F-H in hydrogen fluoride, F 570.3
  formed: C-F in OCc1coc(F)n1 549.4, S-H in hydrogen sulfide, S 380.5

OCc1nc(O)co1 + chloromethane, CCl -> COc1coc(CO)n1 + hydrogen chloride, Cl: ΔH 15.4 kJ/mol
  broken: O-H in OCc1nc(O)co1 343.0, C-Cl in chloromethane, CCl 349.7
  formed: O-C in COc1coc(CO)n1 246.2, H-Cl in hydrogen chloride, Cl 431.1